Calculated bonds broken and formed (gas phase, 298.15 K, bond dissociation enthalpies in kcal/mol, machine-learned potential, ±0.5 kcal/mol)

CC(C)(C)C1CC(F)OC1=O + C (methane) → CF (fluoromethane) + CC(C)(C)C1CCOC1=O: ΔH 15.2 kcal/mol
  broken: F-C in CC(C)(C)C1CC(F)OC1=O 117.9, C-H in C (methane) 104.7
  formed: F-C in CF (fluoromethane) 110.3, C-H in CC(C)(C)C1CCOC1=O 97.1